A distorted molecule, computed forces (kJ/mol/Å, ±0.9) and positions (Å). Atoms in the order of the SMILES, hydrogens last

# CC(=O)NC[SiH2]c1ccc(C)cc1

Energy above the relaxed shape: 150.8 kJ/mol

atom Fx Fy Fz x y z
C1 -287.3 -212.3 309.7 0.950 -0.422 -3.520
C2 -241.3 -95.5 -303.7 1.636 0.326 -2.357
O3 30.8 204.4 27.2 1.494 1.510 -2.250
N4 220.6 119.0 231.5 2.226 -0.454 -1.504
C5 -207.9 -106.3 144.2 2.943 0.129 -0.381
Si6 48.0 82.3 -31.0 2.151 -0.471 1.277
C7 98.5 146.8 -154.0 0.326 -0.139 1.307
C8 -25.9 131.1 -83.2 -0.249 0.862 0.509
C9 87.7 -183.0 137.1 -1.647 1.113 0.512
C10 259.9 -239.6 132.6 -2.530 0.358 1.277
C11 49.2 221.9 -181.3 -3.999 0.586 1.338
C12 -437.7 204.6 55.6 -1.871 -0.756 2.048
C13 -10.4 -315.0 225.9 -0.514 -0.885 2.073
H14 -2.5 208.6 -65.2 1.044 -1.584 -3.372
H15 241.6 -36.4 -18.9 -0.218 -0.200 -3.426
H16 77.3 50.5 -181.3 1.258 -0.081 -4.443
H17 -3.1 -227.5 -51.1 2.237 -1.405 -1.604
H18 138.9 -39.5 -38.7 3.976 -0.051 -0.345
H19 -6.2 106.2 -13.3 2.778 1.174 -0.422
H20 -2.3 -71.7 -15.1 2.401 -1.874 1.529
H21 -3.8 25.3 10.8 2.906 0.179 2.362
H22 -41.4 -127.0 97.8 0.331 1.578 -0.161
H23 -59.2 169.0 -126.1 -2.036 1.883 -0.046
H24 -12.6 2.9 5.2 -4.442 0.218 0.410
H25 12.8 -159.3 16.8 -4.204 1.715 1.360
H26 -70.8 -60.7 138.4 -4.451 0.088 2.132
H27 200.3 61.0 -156.5 -2.635 -1.276 2.788
H28 -53.3 140.2 -113.6 -0.100 -1.722 2.755